## Conformers, computed (isolated molecules, atoms numbered as in the SMILES, hydrogens last, ±0.1 kcal/mol)

### CC(=O)O[C@@H](Br)CC[C@@H]1CO1

conformer,shape,energy above the lowest (kcal/mol)
1,C1-C2-O4-C5 177°; C2-O4-C5-Br6 90°; O4-C5-C7-C8 71°; C5-C7-C8-C9 -65°; C7-C8-C9-C10 158°,0.00
2,C1-C2-O4-C5 -175°; C2-O4-C5-Br6 83°; O4-C5-C7-C8 176°; C5-C7-C8-C9 -68°; C7-C8-C9-C10 142°,0.74
3,C1-C2-O4-C5 -174°; C2-O4-C5-Br6 84°; O4-C5-C7-C8 65°; C5-C7-C8-C9 180°; C7-C8-C9-C10 142°,0.75
4,C1-C2-O4-C5 -174°; C2-O4-C5-Br6 87°; O4-C5-C7-C8 61°; C5-C7-C8-C9 59°; C7-C8-C9-C10 135°,0.89
5,C1-C2-O4-C5 -177°; C2-O4-C5-Br6 152°; O4-C5-C7-C8 175°; C5-C7-C8-C9 -63°; C7-C8-C9-C10 148°,1.86

### CC(=O)O[C@@H](Br)CC[SiH3]

conformer,shape,energy above the lowest (kcal/mol)
1,C1-C2-O4-C5 -175°; C2-O4-C5-Br6 85°; O4-C5-C7-C8 65°; C5-C7-C8-Si9 -180°,0.00
2,C1-C2-O4-C5 -175°; C2-O4-C5-Br6 86°; O4-C5-C7-C8 69°; C5-C7-C8-Si9 -64°,0.22
3,C1-C2-O4-C5 -177°; C2-O4-C5-Br6 84°; O4-C5-C7-C8 60°; C5-C7-C8-Si9 59°,0.73
4,C1-C2-O4-C5 -177°; C2-O4-C5-Br6 146°; O4-C5-C7-C8 176°; C5-C7-C8-Si9 -178°,1.51
5,C1-C2-O4-C5 -176°; C2-O4-C5-Br6 138°; O4-C5-C7-C8 180°; C5-C7-C8-Si9 -61°,2.18

### CC(=O)O[C@@H](Br)CCc1ccc(N)cc1

conformer,shape,energy above the lowest (kcal/mol)
1,C1-C2-O4-C5 -177°; C2-O4-C5-Br6 83°; O4-C5-C7-C8 176°; C5-C7-C8-C9 -57°; C7-C8-C9-C10 103°,0.00
2,C1-C2-O4-C5 -176°; C2-O4-C5-Br6 85°; O4-C5-C7-C8 63°; C5-C7-C8-C9 59°; C7-C8-C9-C10 -100°,0.03
3,C1-C2-O4-C5 -176°; C2-O4-C5-Br6 84°; O4-C5-C7-C8 64°; C5-C7-C8-C9 60°; C7-C8-C9-C10 78°,0.03
4,C1-C2-O4-C5 -178°; C2-O4-C5-Br6 83°; O4-C5-C7-C8 176°; C5-C7-C8-C9 -59°; C7-C8-C9-C10 101°,0.11
5,C1-C2-O4-C5 -177°; C2-O4-C5-Br6 85°; O4-C5-C7-C8 63°; C5-C7-C8-C9 62°; C7-C8-C9-C10 -96°,0.22

### CC(=O)OCC[C@@H](Br)C=O

conformer,shape,energy above the lowest (kcal/mol)
1,C1-C2-O4-C5 175°; C2-O4-C5-C6 -81°; O4-C5-C6-C7 -56°; C5-C6-C7-Br8 -61°; C6-C7-C9-O10 71°,0.00
2,C1-C2-O4-C5 -179°; C2-O4-C5-C6 -83°; O4-C5-C6-C7 -59°; C5-C6-C7-Br8 171°; C6-C7-C9-O10 -3°,0.34
3,C1-C2-O4-C5 -175°; C2-O4-C5-C6 81°; O4-C5-C6-C7 59°; C5-C6-C7-Br8 159°; C6-C7-C9-O10 -8°,0.66
4,C1-C2-O4-C5 179°; C2-O4-C5-C6 -180°; O4-C5-C6-C7 58°; C5-C6-C7-Br8 62°; C6-C7-C9-O10 114°,0.69
5,C1-C2-O4-C5 -177°; C2-O4-C5-C6 -97°; O4-C5-C6-C7 77°; C5-C6-C7-Br8 70°; C6-C7-C9-O10 3°,1.04